# Calculated proton affinities (isolated molecules, 298.15 K, ±2 kJ/mol)

## COCC(=O)C(=O)c1ccc(Cl)cc1

ion formed: atom | proton affinity (kJ/mol)
COCC(=O)C(=[OH+])c1ccc(Cl)cc1: O | 864.5
COCC(=[OH+])C(=O)c1ccc(Cl)cc1: O | 823.0

## CC(=O)Oc1ccc(CO)nn1

CC(=O)Oc1ccc(CO)[nH+]n1: N | 944.0
CC(=O)Oc1ccc(CO)n[nH+]1: N | 940.5

## CC(=O)c1ccc2ccc(C(F)(F)F)cc2n1

CC(=O)c1ccc2ccc(C(F)(F)F)cc2[nH+]1: N | 922.0
CC(=[OH+])c1ccc2ccc(C(F)(F)F)cc2n1: O | 864.4

## COC(=O)c1cccc(C(=O)CN(C)C)c1

COC(=O)c1cccc(C(=O)C[NH+](C)C)c1: N | 979.0
COC(=[OH+])c1cccc(C(=O)CN(C)C)c1: O | 853.9
C[OH+]C(=O)c1cccc(C(=O)CN(C)C)c1: O | 761.5

## C#CCC1CCOC1=O

C#CCC1CCOC1=[OH+]: O | 856.8
C#CCC1CC[OH+]C1=O: O | 766.1

## COc1ccnc(N(C)C)n1

COc1cc[nH+]c(N(C)C)n1: N | 975.2
COc1ccnc(N(C)C)[nH+]1: N | 947.9
COc1ccnc([NH+](C)C)n1: N | 924.7

## C=CC=C=O

C=CC=C=[OH+]: O | 670.2